Deprotonation enthalpies, computed (isolated molecules, 298.15 K, from a machine-learned potential, ±2 kJ/mol):

O=C(Oc1ccncc1)C1CCCC1

ion formed: atom; deprotonation enthalpy (kJ/mol)
O=C(Oc1ccncc1)[C-]1CCCC1: C; 1483.7

O=C(Oc1ccncn1)c1ccn[nH]1

O=C(Oc1ccncn1)c1ccn[n-]1: N; 1405.1

O=C(Oc1ccnnn1)C1Cc2cncnc21

O=C(Oc1ccnnn1)[C-]1Cc2cncnc21: C; 1370.9